Computed enthalpies of isomers (isolated molecules, 298.15 K, ±0.011 eV):

C4H9BrN2

isomer	ΔH relative to the lowest isomer listed (eV)
N[C@]1(Br)CCCN1	0.000
C/N=C(\Br)CCN	0.579
N[C@H]1CCN(Br)C1	1.266
NN1CC[C@H](Br)C1	1.309
BrN1CCNCC1	1.445

C7H11NO2

isomer	ΔH relative to the lowest isomer listed (eV)
C/N=C(\C[C@H]1CO1)[C@@H]1CO1	0.000
C/N=C(/C[C@H]1CO1)[C@H]1CO1	0.043
C/N=C(/C[C@H]1CO1)[C@@H]1CO1	0.046